**Isomers, computed (isolated molecules, 298.15 K)**

C7H12FNO (±0.8 kJ/mol)

isomer	relative enthalpy (kJ/mol)
CN(C)/C=C/[C@@H](C=O)CF	0.0
CN(C)/C=C\[C@@H](C=O)CF	19.4

C8H7Br (±0.8 kJ/mol)

isomer	relative enthalpy (kJ/mol)
C#C/C=C/C=C/C=C\Br	0.0
C#C/C=C/C=C/C=C/Br	2.1
C#C/C=C/C=C\C=C/Br	6.8
C#C/C=C/C=C\C=C\Br	8.3

C11H17N5O4S2 (±1.3 kJ/mol)

isomer	relative enthalpy (kJ/mol)
N[C@@H]1CS[C@@H]2N[C@@H](OCc3cnnc(S(N)(=O)=O)c3)O[C@@H]2C1	0.0
N[C@@H]1CS[C@@H]2N[C@@H](OCc3cnnc(S(N)(=O)=O)c3)O[C@H]2C1	10.7
N[C@@H]1CS[C@H]2N[C@H](OCc3cnnc(S(N)(=O)=O)c3)O[C@@H]2C1	12.7
N[C@@H]1CS[C@@H]2N[C@H](OCc3cnnc(S(N)(=O)=O)c3)O[C@@H]2C1	14.2

C6H13NOS2 (±0.8 kJ/mol)

isomer	relative enthalpy (kJ/mol)
CS[C@@H]1O[C@@H](CN)CCS1	0.0
CS[C@@H]1O[C@H](CN)CCS1	0.1

C8H13NO2 (±0.9 kJ/mol)

isomer	relative enthalpy (kJ/mol)
C=C(C)/C=C/OCNC(C)=O	0.0
C=C(C)/C=C\OCNC(C)=O	7.2

C16H19BrN4O2 (±1.4 kJ/mol)

isomer	relative enthalpy (kJ/mol)
Brc1cc(OC/C=N/[C@@H]2CC[C@@H]3CCNC[C@@H]32)c2nnoc2c1	0.0
Brc1cc(OC/C=N/[C@@H]2CC[C@H]3CCNC[C@@H]32)c2nnoc2c1	1.4
Brc1cc(OC/C=N\[C@@H]2CC[C@@H]3CCNC[C@H]32)c2nnoc2c1	22.9
Brc1cc(OC/C=N\[C@@H]2CC[C@@H]3CCNC[C@@H]32)c2nnoc2c1	24.8

C7H10N2 (±0.8 kJ/mol)

isomer	relative enthalpy (kJ/mol)
N#CC/C=C(\N)C1CC1	0.0
N#CC/C=C(/N)C1CC1	9.3

C8H8O2 (±1.9 kJ/mol)

isomer	relative enthalpy (kJ/mol)
C=C/C=C(\C#CC)C(=O)O	0.0
C=C/C=C(/C=O)C(=O)C=C	13.0
C#CC(=O)CC(=O)CC=C	90.0